**Bond lengths and angles (computed, gas phase, atoms numbered as in the SMILES, hydrogens last)**

**CC(=O)N/C=C\[C@H]1C[C@H]1[N+](=O)[O-]**

bond	length (Å)
C1-C2	1.506
C2=O3	1.212
C2-N4	1.379
N4-C5	1.387
C5=C6	1.337
C6-C7	1.485
C7-C8	1.498
C8-C9	1.490
C9-N10	1.464
N10=O11	1.229
N10-O12	1.217
C9-C7	1.523

angle	value (degrees)
C1-C2-O3	123.5
C1-C2-N4	114.3
O3-C2-N4	122.1
C2-N4-C5	122.0
N4-C5-C6	124.5
C5-C6-C7	124.0
C6-C7-C8	120.6
C6-C7-C9	122.2
C8-C7-C9	59.1
C7-C8-C9	61.3
C8-C9-N10	119.2
C8-C9-C7	59.6
N10-C9-C7	117.6
C9-N10-O11	115.5

**C#CCN(F)C(=O)O**

bond	length (Å)
C1#C2	1.204
C2-C3	1.463
C3-N4	1.457
N4-F5	1.398
N4-C6	1.398
C6=O7	1.202
C6-O8	1.331

angle	value (degrees)
C1-C2-C3	179.0
C2-C3-N4	113.7
C3-N4-F5	108.3
C3-N4-C6	115.9
F5-N4-C6	111.4
N4-C6-O7	121.5
N4-C6-O8	112.4
O7-C6-O8	125.9